## Conformers of CS[C@@H](CC(C)(C)C)C(=O)NCC(C)=O, calculated (isolated molecules, atoms numbered as in the SMILES, hydrogens last, ±0.4 kJ/mol)

conformer: shape | relative energy (kJ/mol)
1: C1-S2-C3-C4 179°; S2-C3-C4-C5 -176°; C3-C4-C5-C6 -75°; S2-C3-C9-O10 131°; C3-C9-N11-C12 -177° | 0.00
2: C1-S2-C3-C4 179°; S2-C3-C4-C5 -176°; C3-C4-C5-C6 48°; S2-C3-C9-O10 130°; C3-C9-N11-C12 -175° | 0.08
3: C1-S2-C3-C4 179°; S2-C3-C4-C5 -177°; C3-C4-C5-C6 49°; S2-C3-C9-O10 127°; C3-C9-N11-C12 -168° | 0.96
4: C1-S2-C3-C4 172°; S2-C3-C4-C5 -100°; C3-C4-C5-C6 56°; S2-C3-C9-O10 152°; C3-C9-N11-C12 -177° | 3.84
5: C1-S2-C3-C4 152°; S2-C3-C4-C5 70°; C3-C4-C5-C6 66°; S2-C3-C9-O10 164°; C3-C9-N11-C12 169° | 8.68